Enthalpies of isomers of C13H31N3OSi (computed, isolated molecules, 298.15 K, ±0.3 kcal/mol)

| isomer | enthalpy above the lowest of these (kcal/mol) |
| --- | --- |
| CCO[C@@]1(CN)NCC[C@H]([C@H](C)C[Si](C)(C)C)N1 | 0.1 |
| CCO[C@@]1(CN)NCC[C@@H]([C@H](C)C[Si](C)(C)C)N1 | 0.8 |
| CCO[C@@]1(CN)NCC[C@@H]([C@@H](C)C[Si](C)(C)C)N1 | 0.8 |
| CCO[C@@]1(CN)NCC[C@H]([C@@H](C)C[Si](C)(C)C)N1 | 0.0 |